Vibrations of C=CCCN(C)/C=C\c1ccncc1, C12H16N2, calculated (gas phase, harmonic)

Frequencies (harmonic, cm-1): 22, 44, 56, 70, 85, 120, 176, 219, 244, 257, 265, 300, 393, 401, 418, 448, 484, 534, 563, 648, 675, 719, 721, 762, 792, 834, 855, 894, 905, 938, 945, 953, 982, 984, 1004, 1007, 1013, 1034, 1089, 1100, 1106, 1132, 1150, 1209, 1225, 1243, 1252, 1261, 1282, 1308, 1323, 1356, 1359, 1395, 1441, 1442, 1455, 1460, 1478, 1484, 1492, 1497, 1524, 1536, 1587, 1642, 1682, 1696, 3004, 3012, 3031, 3070, 3074, 3092, 3126, 3136, 3141, 3144, 3161, 3167, 3179, 3189, 3193, 3233
Zero-point energy: 7.000 eV
Entropy at 298.15 K (vibrations below 60 cm^-1 counted as 60): 494.5 J/(mol K)
Rotational constants (GHz): 1.266, 0.412, 0.354